Calculated geometry (isolated molecules, Å, at the energy minimum)

C=C/C=C(\C(=C)C)C(=O)C(=O)O, C9H10O3

Rotational constants (GHz): 1.139, 0.731, 0.485

22
C=C/C=C(\C(=C)C)C(=O)C(=O)O C9H10O3
H 1.0934 0.7040 2.2708
C -1.0340 1.2854 -0.6336
C -0.6659 -0.9656 0.3019
O -3.1525 0.0466 -0.8309
O -3.0745 2.1774 -1.4578
H 1.6588 1.5650 -1.7228
C -0.4313 -3.2192 1.1818
C 2.0827 0.8071 -1.0653
H 1.1802 -1.8733 1.0196
H -1.7128 -1.1688 0.1258
C 0.1233 -2.0401 0.8640
H 3.0977 1.0997 -0.8054
C -2.5343 1.0648 -0.9719
H 2.7551 1.1056 1.5591
H -2.3553 2.8347 -1.4749
H -1.4890 -3.3946 1.0378
H 2.1205 -0.1304 -1.6226
C 1.2428 0.6468 0.1679
O -0.6065 2.4003 -0.8994
C 1.7229 0.8247 1.4001
H 0.1589 -4.0255 1.5910
C -0.1801 0.2554 -0.0354

N#Cc1ccc(C(=O)C(=O)C2CCC2)cc1, C13H11NO2

Rotational constants (GHz): 1.533, 0.230, 0.219

27
N#Cc1ccc(C(=O)C(=O)C2CCC2)cc1 C13H11NO2
H -2.8504 -2.4049 -3.1531
C -0.7694 -1.7766 -1.6013
C 0.6631 0.2323 2.7308
C 0.1908 -0.9555 0.6222
H -0.4222 -2.8442 -3.5553
H -0.0967 -1.1011 -3.5501
C 1.6284 2.4737 1.3858
C -2.2208 -1.5173 -3.1615
C 2.0152 3.5969 3.5269
H 0.2765 -0.6448 3.2288
C -0.7215 -1.8891 -3.1330
H 1.0542 1.3294 4.5347
O -0.3629 -1.8603 1.2134
H -1.8460 0.1345 -1.7713
O 1.3644 -0.6955 -1.4430
H 2.0042 3.3490 0.8770
C 0.3607 -1.1004 -0.8991
H -2.8619 -1.1137 -1.0170
C 0.7181 0.2422 1.3340
H -2.5604 -0.8456 -3.9449
H 1.2613 1.3765 -0.4126
C 1.2035 1.3667 0.6641
C 1.0917 1.3294 3.4555
N 2.3681 4.5170 4.1351
C 1.5744 2.4540 2.7790
H -0.9910 -2.7204 -1.1054
C -2.0716 -0.9320 -1.7397